Computed forces (±0.9 kJ/mol/Å), one bond to hydrogen stretched or pressed. Atoms in the order of the SMILES, hydrogens last

molecule	bond	relaxed length (Å)	length (Å)	force on H, away from its neighbour (kJ/mol/Å)	energy above the relaxed shape (kJ/mol)
O=C(O)CN(OC(F)(F)F)C(=O)O	O3–H14	0.966	1.158	-491.0	58.9
C=C(C)CBCC	C7–H18	1.090	1.199	-251.8	15.1
C=C(C)/C=C/C(=O)OCN(C)C	C12–H27	1.088	0.958	618.5	35.5
OB(O)BCc1ccncc1	B4–H14	1.198	1.558	-334.9	80.6